**Computed dissociation curves (gas phase, molecules kept rigid in the shapes that they have in contact, zero with the same shapes far apart, ±0.1 kcal/mol)**

**C1CO1 and ClCl, O···Cl**

distance (Å): energy (kcal/mol)
- 2.24: -0.9
- 2.44: -3.8
- 2.64: -4.4
- 2.84: -4.1
- 3.04: -3.5
- 3.34: -2.5
- 3.64: -1.7
- 4.14: -0.9
- 4.64: -0.5
- 5.64: -0.2
- 6.64: -0.1
- 8.64: 0.0

**COC=O and CSSC, C···S**

- 3.33: -2.2
- 3.53: -3.6
- 3.73: -3.9
- 3.93: -3.7
- 4.13: -3.3
- 4.43: -2.6
- 4.73: -2.0
- 5.23: -1.2
- 5.73: -0.8
- 6.73: -0.3
- 7.73: -0.2
- 9.73: -0.1

**CC=O and N#Cc1ccccc1, C···N**

- 2.72: -3.7
- 2.92: -5.3
- 3.12: -5.7
- 3.32: -5.5
- 3.52: -5.0
- 3.82: -4.1
- 4.12: -3.3
- 4.62: -2.3
- 5.12: -1.6
- 6.12: -0.8
- 7.12: -0.5
- 9.12: -0.2